## Proton affinities, calculated (gas phase, 298.15 K, from a machine-learned potential, ±0.02 eV)

### CN(C)CBr

| ion formed | atom | proton affinity (eV) |
| --- | --- | --- |
| C[NH+](C)CBr | N | 9.205 |

### COc1ccc(CBr)cc1

| ion formed | atom | proton affinity (eV) |
| --- | --- | --- |
| C[OH+]c1ccc(CBr)cc1 | O | 8.050 |

### FC(F)(F)OCBr

| ion formed | atom | proton affinity (eV) |
| --- | --- | --- |
| FC(F)(F)[OH+]CBr | O | 6.772 |

### N#Cc1ccc(CBr)cc1

| ion formed | atom | proton affinity (eV) |
| --- | --- | --- |
| [NH+]#Cc1ccc(CBr)cc1 | N | 8.403 |

### Nc1ccc(CBr)cc1

| ion formed | atom | proton affinity (eV) |
| --- | --- | --- |
| [NH3+]c1ccc(CBr)cc1 | N | 9.023 |